**Calculated conformers (gas phase, atoms numbered as in the SMILES, hydrogens last, from a machine-learned potential, ±0.1 kcal/mol)**

CN[C@H]1CC[C@H](/C=C\c2cnnc3ccccc23)C1:

conformer: shape | relative energy (kcal/mol)
1: C1-N2-C3-C4 171°; C5-C6-C7-C8 119°; C7-C8-C9-C10 -117° | 0.00
2: C1-N2-C3-C4 70°; C5-C6-C7-C8 115°; C7-C8-C9-C10 -121° | 0.94
3: C1-N2-C3-C4 -72°; C5-C6-C7-C8 130°; C7-C8-C9-C10 49° | 1.41
4: C1-N2-C3-C4 71°; C5-C6-C7-C8 128°; C7-C8-C9-C10 48° | 1.53
5: C1-N2-C3-C4 174°; C5-C6-C7-C8 129°; C7-C8-C9-C10 119° | 1.99

CN[C@H]1CC[C@@H](/C=C/c2cnnc3ccccc23)C1:

1: C1-N2-C3-C4 171°; C5-C6-C7-C8 -123°; C7-C8-C9-C10 33° | 0.00
2: C1-N2-C3-C4 70°; C5-C6-C7-C8 -123°; C7-C8-C9-C10 33° | 0.02
3: C1-N2-C3-C4 70°; C5-C6-C7-C8 -121°; C7-C8-C9-C10 -36° | 0.02
4: C1-N2-C3-C4 80°; C5-C6-C7-C8 -4°; C7-C8-C9-C10 34° | 0.38

C#CC[C@H]1C(=O)NC(=O)[C@H]1COC:

1: C2-C3-C4-C5 173°; C8-C10-C11-O12 57°; C10-C11-O12-C13 -177° | 0.00
2: C2-C3-C4-C5 -56°; C8-C10-C11-O12 -174°; C10-C11-O12-C13 178° | 1.13
3: C2-C3-C4-C5 76°; C8-C10-C11-O12 59°; C10-C11-O12-C13 -175° | 3.36
4: C2-C3-C4-C5 160°; C8-C10-C11-O12 -171°; C10-C11-O12-C13 -179° | 3.88

C#CC[C@H]1C(=O)NC(=O)[C@@H]1COC:

1: C2-C3-C4-C5 -65°; C8-C10-C11-O12 -64°; C10-C11-O12-C13 176° | 0.00
2: C2-C3-C4-C5 180°; C8-C10-C11-O12 -63°; C10-C11-O12-C13 178° | 0.06
3: C2-C3-C4-C5 -64°; C8-C10-C11-O12 -180°; C10-C11-O12-C13 -180° | 0.47
4: C2-C3-C4-C5 -68°; C8-C10-C11-O12 -177°; C10-C11-O12-C13 -75° | 1.31

CCc1cscc1OC:

1: C1-C2-C3-C4 -105°; C6-C7-O8-C9 -1° | 0.00
2: C1-C2-C3-C4 0°; C6-C7-O8-C9 0° | 0.04

19
CCc1cscc1OC conformer 1, 0.00 kcal/mol
C -1.9344 -0.7580 -1.2538
C -1.4828 -1.0761 0.1708
C 0.0034 -0.9837 0.3270
C 0.8671 -2.0336 0.4335
S 2.5028 -1.5402 0.5537
C 2.0697 0.1186 0.4638
C 0.7139 0.2589 0.3463
O 0.0065 1.4133 0.2589
C 0.7872 2.5920 0.3084
H -1.4996 -1.4648 -1.9595
H -3.0190 -0.8116 -1.3387
H -1.6183 0.2439 -1.5382
H -1.8068 -2.0791 0.4497
H -1.9569 -0.3791 0.8639
H 0.6160 -3.0813 0.4487
H 2.8264 0.8809 0.5058
H 1.3398 2.6501 1.2479
H 1.4899 2.6257 -0.5263
H 0.0950 3.4241 0.2383

19
CCc1cscc1OC conformer 2, 0.04 kcal/mol
C 0.7035 2.8352 -0.0789
C 0.6804 1.4063 0.4388
C -0.1492 0.4747 -0.3913
C -0.8485 0.7825 -1.5210
S -1.6666 -0.5694 -2.1837
C -1.0858 -1.6053 -0.9435
C -0.2965 -0.9122 -0.0681
O 0.3377 -1.3868 1.0326
C 0.1483 -2.7673 1.2765
H -0.2997 3.2605 -0.1022
H 1.1119 2.8809 -1.0883
H 1.3194 3.4650 0.5603
H 0.3057 1.3849 1.4645
H 1.6969 1.0097 0.4922
H -0.9246 1.7416 -2.0044
H -1.3561 -2.6457 -0.9316
H 0.7087 -3.0023 2.1749
H 0.5232 -3.3619 0.4412
H -0.9088 -2.9907 1.4322

CS(=O)(=O)[C@H](O)C[C@@H]1CO1:

1: C1-S2-C5-O6 -56°; S2-C5-O6-H15 -92°; S2-C5-C7-C8 67°; C5-C7-C8-C9 128°; hydrogen bond O6-H···O10 1.94 Å | 0.00
2: C1-S2-C5-O6 -65°; S2-C5-O6-H15 -53°; S2-C5-C7-C8 -176°; C5-C7-C8-C9 141° | 0.80
3: C1-S2-C5-O6 66°; S2-C5-O6-H15 55°; S2-C5-C7-C8 -171°; C5-C7-C8-C9 140° | 1.10
4: C1-S2-C5-O6 75°; S2-C5-O6-H15 45°; S2-C5-C7-C8 -53°; C5-C7-C8-C9 163°; hydrogen bond O6-H···O3 2.23 Å | 1.64
5: C1-S2-C5-O6 68°; S2-C5-O6-H15 51°; S2-C5-C7-C8 -167°; C5-C7-C8-C9 -90° | 1.67